## Tautomeric equilibria, calculated (gas phase, 298.15 K, from a machine-learned potential, ±0.04 eV)

| tautomer A | tautomer B | ΔH (A to B) (eV) | ΔG (A to B) (eV) | B at equilibrium (%) |
| --- | --- | --- | --- | --- |
| CC(=O)Nc1c[nH]c2cc(F)ccc12 | CC(O)=Nc1c[nH]c2cc(F)ccc12 | 0.496 | 0.522 | <1 |
| CC(=O)Nc1c[nH]c2cc(F)ccc12 | C=C(O)Nc1c[nH]c2cc(F)ccc12 | 1.100 | 1.117 | <1 |
| CC(=O)Nc1nc(C(=O)C(=O)OCF)nnc1C(F)(F)F | C=C(O)N=c1[nH]c(C(=O)C(=O)OCF)nnc1C(F)(F)F | 1.085 | 1.093 | <1 |
| CC(=O)Nc1nc(C(=O)C(=O)OCF)nnc1C(F)(F)F | CC(=O)N=c1nc(C(=O)C(=O)OCF)[nH]nc1C(F)(F)F | 0.319 | 0.289 | <1 |
| CC(=O)Nc1nc(C(=O)C(=O)OCF)nnc1C(F)(F)F | C=C(O)Nc1nc(C(=O)C(=O)OCF)nnc1C(F)(F)F | 0.818 | 0.837 | <1 |
| CC(=O)Nc1nc(C(=O)C(=O)OCF)nnc1C(F)(F)F | CC(O)=Nc1nc(C(=O)C(=O)OCF)nnc1C(F)(F)F | 0.199 | 0.196 | <1 |